Reaction thermochemistry (computed, isolated molecules, 298.15 K, from a machine-learned potential, ±2 kJ/mol)

reaction	type	heat of reaction (kJ/mol)
CC(=O)CC(N)CF + ClCl (chlorine) = CC(=O)CC(N)(Cl)CF + Cl (hydrogen chloride)	chlorination of a saturated carbon	-140.8
CC(=O)CC(N)CF + [H][H] (hydrogen) = CC(O)CC(N)CF	hydrogenation of the C=O bond	-53.2
CC(=O)CC(N)CF + C#N (hydrogen cyanide) = CC(O)(C#N)CC(N)CF	addition of hydrogen cyanide to the carbonyl group	-57.0
CC(=O)CC(N)CF + CO (methanol) = COC(C)(O)CC(N)CF	addition of methanol to the carbonyl group	-30.5
CC(=O)CC(N)CF + NO (hydroxylamine) = CC(CC(N)CF)=NO + O (water)	oxime formation	-39.2
CC(=O)CC(N)CF + C (methane) = CC (ethane) + NC(CF)CC=O	exchange of groups with methane	44.8
CC(=O)CC(N)CF + CN (methylamine) = CN=C(C)CC(N)CF + O (water)	imine formation with methylamine	0.2
CC(=O)CC(N)CF + C (methane) = CCC(C)=O (2-butanone) + NCCF	exchange of groups with methane	26.8
C#CC1CCN(C#N)C1 + O (water) = C#CC1CCN(C(N)=O)C1	addition of water to the C≡N bond	-133.0
C#CC1CCN(C#N)C1 + [H][H] (hydrogen) = C=CC1CCN(C#N)C1	hydrogenation of the C#C bond to C=C	-173.2
C#CC1CCN(C#N)C1 + ClCl (chlorine) = C#CC1(Cl)CCN(C#N)C1 + Cl (hydrogen chloride)	chlorination of a saturated carbon	-115.8
C#CC1CCN(C#N)C1 + ClCl (chlorine) = C#CC1CN(C#N)CC1Cl + Cl (hydrogen chloride)	chlorination of a saturated carbon	-120.1
C#CC1CCN(C#N)C1 + C (methane) = C#C (acetylene) + CC1CCN(C#N)C1	exchange of groups with methane	22.5
OC=CC=NCO + Br (hydrogen bromide) = OCN=CC(Br)CO	addition of hydrogen bromide to the C=C bond	-14.5
OC=CC=NCO + C (methane) = C=CO (vinyl alcohol) + CC=NCO	exchange of groups with methane	61.1
OC=CC=NCO + ClCl (chlorine) = OC=CC=NC(O)Cl + Cl (hydrogen chloride)	chlorination of a saturated carbon	-141.3
OC=CC=NCO + C=CC=C (1,3-butadiene) = OCN=CC1CC=CCC1O	Diels-Alder reaction with 1,3-butadiene	-123.0
OC=CC=NCO + C (methane) = C=NCO + CC=CO	exchange of groups with methane	82.6
OC=CC=NCO + Br (hydrogen bromide) = OCN=CCC(O)Br	addition of hydrogen bromide to the C=C bond	-31.6
OC=CC=NCO + O (water) = OCN=CC(O)CO	addition of water to the C=C bond	0.7
OC=CC=NCO = O=CN=CC=CO + [H][H] (hydrogen)	loss of hydrogen from the alcohol	46.6